# Tautomeric equilibria, calculated (isolated molecules, 298.15 K, ±0.4 kcal/mol)

tautomer A	tautomer B	ΔH (A to B) (kcal/mol)	ΔG (A to B) (kcal/mol)
CC(=O)CC(O)CO	CC(O)=CC(O)CO	10.2	10.6
CC(=O)CC(O)CO	C=C(O)CC(O)CO	12.2	13.1
CC(=O)CCC([SiH3])CO	C=C(O)CCC([SiH3])CO	12.8	13.3
CC(=O)CCC([SiH3])CO	CC(O)=CCC([SiH3])CO	12.9	12.6
CC(=O)NC(CO)CCCO	CC(O)=NC(CO)CCCO	13.2	13.9
CC(=O)NC(CO)CCCO	C=C(O)NC(CO)CCCO	29.0	28.7
CC(=O)NCC(C)CO	C=C(O)NCC(C)CO	29.5	28.6
CC(=O)NCC(C)CO	CC(O)=NCC(C)CO	16.4	16.3